**Bonds broken and formed (calculated, isolated molecules, 298.15 K, bond dissociation enthalpies in kJ/mol, ±2 kJ/mol)**

CC(=O)NCC1CCC1 + O -> O=C(CO)NCC1CCC1 + [H][H]
Broken: C-H in CC(=O)NCC1CCC1 411.8, O-H in O 496.4
Formed: C-O in O=C(CO)NCC1CCC1 385.5, H-H in [H][H] 435.4
ΔH = 908.2 - 820.9 = 87.3 kJ/mol